Calculated heats of reaction (gas phase, 298.15 K, ±3 kJ/mol)

reaction: reaction enthalpy (kJ/mol)
- NC(Cl)Oc1nsc(Cl)n1 + Cl (hydrogen chloride) → NCOc1nsc(Cl)n1 + ClCl (chlorine): 119